## Computed enthalpies of isomers (gas phase, 298.15 K)

### C10H18O (±0.2 kcal/mol)

isomer	relative enthalpy (kcal/mol)
COC1C[C@H]2CCCC[C@@H]2C1	0.0
CO[C@@H]1C[C@@H]2CCCC[C@@H]2C1	0.7
CO[C@H]1C[C@@H]2CCCC[C@@H]2C1	0.9

### C9H8O5 (±0.6 kcal/mol)

isomer	relative enthalpy (kcal/mol)
O=C(O)C(Oc1ccccc1)C(=O)O	0.0
O=C(O)CC(=O)OOc1ccccc1	55.5

### C14H24BCl2NO2S3 (±0.3 kcal/mol)

isomer	relative enthalpy (kcal/mol)
CN[C@]1(Cl)CC[C@@H]2[C@H](Cl)CC[C@@]21S[C@H]1SCC[C@]1(SC)B(O)O	0.0
CN[C@]1(Cl)CC[C@@H]2[C@H](Cl)CC[C@@]21S[C@@H]1SCC[C@]1(SC)B(O)O	0.4
CN[C@]1(Cl)CC[C@@H]2[C@H](Cl)CC[C@]21S[C@H]1SCC[C@@]1(SC)B(O)O	7.7
CN[C@]1(Cl)CC[C@H]2[C@H](Cl)CC[C@@]21S[C@H]1SCC[C@]1(SC)B(O)O	9.9